Geometry (calculated, gas phase, Å, at the energy minimum)

31
C10H19NO
H -1.273 -0.070 -1.268
H 3.460 2.348 0.103
C -0.653 1.448 0.961
C 1.257 0.617 -0.418
H -2.778 -4.172 -0.550
C 0.598 -0.756 -0.499
H -1.613 -4.705 -1.774
N -1.569 -1.934 -0.468
C 3.013 2.749 1.011
C 1.492 2.750 0.939
H 0.949 1.218 -1.281
H 1.091 3.259 1.820
H 1.163 3.331 0.072
H -3.161 -4.042 -2.280
H -1.021 -0.526 1.734
C 0.868 1.360 0.859
H -2.410 0.182 0.912
H 0.950 -1.383 0.327
C -2.372 -3.962 -1.537
H -1.022 2.080 0.146
H 2.340 0.507 -0.483
H 0.857 -1.259 -1.430
H 3.360 2.142 1.849
H 3.398 3.758 1.149
C -0.919 -0.638 -0.404
C -1.751 -2.590 -1.643
H -1.796 -2.404 0.390
C -1.323 0.082 0.873
H -0.934 1.942 1.893
H 1.231 0.773 1.714
O -1.432 -2.106 -2.716

Structure: CC[C@H]1CC[C@H](NC(C)=O)CC1